Bonds broken and formed, computed (isolated molecules, 298.15 K, bond dissociation enthalpies in kcal/mol, ±0.6 kcal/mol)

NC(=O)c1cc(C(F)(F)F)n[nH]1 + O (water) -> NO (hydroxylamine) + O=Cc1cc(C(F)(F)F)n[nH]1; broken N-C in NC(=O)c1cc(C(F)(F)F)n[nH]1 102.1, O-H in O (water) 118.6; formed N-O in NO (hydroxylamine) 63.6, C-H in O=Cc1cc(C(F)(F)F)n[nH]1 92.7; ΔH 220.7 - 156.3 = 64.4 kcal/mol